# Calculated electron affinities of radicals (isolated molecules, 298.15 K, ±0.03 eV)

{"radical": "[CH2]S(=O)(=O)c1cccc(C(=O)OC)c1[N+](=O)[O-]", "anion": "[CH2-]S(=O)(=O)c1cccc(C(=O)OC)c1[N+](=O)[O-]", "electron_affinity_ev": 2.816}